Computed positions (Å), relaxed molecules. Atoms in the order of the SMILES, hydrogens last

CS[C@H](N[C@H]1CO1)C(=O)O

atom  x (Å)   y (Å)   z (Å)
C1    0.749   -2.054  0.179
S2    0.875   -0.860  1.522
C3    0.709   0.715   0.590
N4    -0.435  0.870   -0.264
C5    -1.696  0.599   0.298
C6    -2.846  0.337   -0.550
O7    -2.242  -0.730  0.203
C8    1.948   0.867   -0.256
O9    2.031   0.487   -1.397
O10   2.959   1.436   0.413
H11   1.524   -1.894  -0.566
H12   -0.240  -2.011  -0.269
H13   0.891   -3.028  0.641
H14   0.710   1.471   1.373
H15   -0.287  0.416   -1.156
H16   -1.839  1.053   1.270
H17   -2.697  0.280   -1.622
H18   -3.839  0.622   -0.229
H19   3.722   1.426   -0.178

CC#C/C=C/C=C/Br

atom  x (Å)   y (Å)   z (Å)
C1    -1.636  -0.990  -3.326
C2    -1.048  -0.876  -1.996
C3    -0.560  -0.773  -0.895
C4    0.003   -0.680  0.406
C5    0.500   0.459   0.927
C6    1.069   0.524   2.254
C7    1.564   1.656   2.762
Br8   2.309   1.751   4.483
H9    -1.071  -1.690  -3.939
H10   -1.640  -0.024  -3.827
H11   -2.663  -1.346  -3.262
H12   0.028   -1.587  1.000
H13   0.477   1.368   0.337
H14   1.087   -0.384  2.845
H15   1.579   2.595   2.230

[SiH3]/C=C/C=N/S

atom  x (Å)   y (Å)   z (Å)
Si1   -2.662  0.500   0.370
C2    -0.858  0.241   0.711
C3    0.040   -0.039  -0.250
C4    1.451   -0.242  0.029
N5    2.258   -0.505  -0.935
S6    3.883   -0.725  -0.509
H7    -3.472  -0.493  1.104
H8    -2.895  0.355   -1.079
H9    -3.082  1.845   0.808
H10   -0.487  0.312   1.731
H11   -0.250  -0.129  -1.292
H12   1.774   -0.160  1.069
H13   4.299   -0.958  -1.755